Computed reaction enthalpies from bond strengths (gas phase, 298.15 K, bond dissociation enthalpies in kJ/mol, ±2 kJ/mol):

O=C(CCl)CB(O)O + [H][H] → Cl + CC(=O)CB(O)O; broken Cl-C in O=C(CCl)CB(O)O 315.4, H-H in [H][H] 435.4; formed Cl-H in Cl 431.1, C-H in CC(=O)CB(O)O 403.3; ΔH 750.8 - 834.4 = -83.6 kJ/mol

OCC(O)CC(F)(F)F + F → OCC(O)CF + FC(F)F; broken C-C in OCC(O)CC(F)(F)F 422.2, F-H in F 570.3; formed C-F in OCC(O)CF 474.1, C-H in FC(F)F 446.1; ΔH 992.5 - 920.2 = 72.3 kJ/mol

COC(=O)OCCC#N + O → N#CO + CCOC(=O)OC; broken C-C in COC(=O)OCCC#N 504.5, O-H in O 496.4; formed C-O in N#CO 491.9, C-H in CCOC(=O)OC 431.1; ΔH 1000.9 - 923.0 = 77.9 kJ/mol